## Reaction enthalpies from bond strengths, calculated (gas phase, 298.15 K, bond dissociation enthalpies in kJ/mol, from a machine-learned potential, ±2 kJ/mol)

CCCC(=O)OCCN + hydrogen ([H][H]) -> CCCC(=O)OC + methylamine (CN)
Broken: C-C in CCCC(=O)OCCN 346, H-H in hydrogen ([H][H]) 435
Formed: C-H in CCCC(=O)OC 415, C-H in methylamine (CN) 388
ΔH = 781 - 803 = -22 kJ/mol